Reaction enthalpies from bond strengths (calculated, isolated molecules, 298.15 K, bond dissociation enthalpies in kJ/mol, ±2 kJ/mol)

COC(=O)C(N)OC + hydrogen bromide (Br) → COC(N)Br + methyl formate (COC=O)
Broken: C-C in COC(=O)C(N)OC 360.3, Br-H in hydrogen bromide (Br) 364.7
Formed: C-Br in COC(N)Br 296.1, C-H in methyl formate (COC=O) 415.9
ΔH = 725.0 - 712.0 = 13.0 kJ/mol